Electron affinities of radicals, calculated (gas phase, 298.15 K, machine-learned potential, ±0.5 kcal/mol)

| radical | anion | electron affinity (kcal/mol) |
| --- | --- | --- |
| CN(C)C=C[O] | CN(C)C=C[O-] | 26.0 |
| CC[CH]C(=O)OCCN | CC[CH-]C(=O)OCCN | 39.3 |
| CCCC(=O)OCC[NH] | CCCC(=O)OCC[NH-] | 23.6 |